Enthalpies of homolysis of OCN=C=S, computed (isolated molecules, 298.15 K, ±0.017 eV)

bond: radicals formed; enthalpy of homolysis (eV)
C-O: hydroxyl radical ([OH]) + [CH2]N=C=S; 3.742
C-N: [CH2]O + [N]=C=S; 3.129
O-H: [O]CN=C=S + hydrogen atom ([H]); 4.577
C-H: O[CH]N=C=S + hydrogen atom ([H]); 3.799